## Calculated reaction thermochemistry (isolated molecules, 298.15 K, ±3 kJ/mol)

| reaction | reaction enthalpy (kJ/mol) |
| --- | --- |
| CC(=O)NCC(=O)N(C)C + water, O -> acetic acid, CC(=O)O + CN(C)C(=O)CN | 32 |
| CC(=O)NCC(=O)N(C)C + water, O -> CC(=O)NCC(=O)O + dimethylamine, CNC | 34 |
| CC(=O)NCC(=O)N(C)C + chlorine, ClCl -> CC(=O)NCC(=O)N(C)CCl + hydrogen chloride, Cl | -126 |
| CC(=O)NCC(=O)N(C)C + methane, C -> CC(=O)N(C)C + N-methylacetamide, CNC(C)=O | 27 |
| Cc1ccc(CC(=O)OO)cc1 + nitric acid, O[N+](=O)[O-] -> Cc1ccc(CC(=O)OO)cc1[N+](=O)[O-] + water, O | -116 |
| Cc1ccc(CC(=O)OO)cc1 + chlorine, ClCl -> Cc1ccc(CC(=O)OO)c(Cl)c1 + hydrogen chloride, Cl | -125 |
| Cc1ccc(CC(=O)OO)cc1 + methane, C -> CCc1ccc(C)cc1 + performic acid, O=COO | 41 |
| Cc1ccc(CC(=O)OO)cc1 + hydrogen, [H][H] -> Cc1ccc(CC(=O)O)cc1 + water, O | -325 |
| COC(=O)COC(=O)C(N)Cl + water, O -> methanol, CO + NC(Cl)C(=O)OCC(=O)O | 22 |
| COC(=O)COC(=O)C(N)Cl + water, O -> COC(=O)COC(=O)C(N)O + hydrogen chloride, Cl | 9 |
| COC(=O)COC(=O)C(N)Cl + chlorine, ClCl -> COC(=O)COC(=O)C(N)(Cl)Cl + hydrogen chloride, Cl | -98 |
| COC(=O)COC(=O)C(N)Cl + chlorine, ClCl -> NC(Cl)C(=O)OCC(=O)OCCl + hydrogen chloride, Cl | -109 |
| COC(=O)CCCCS + methane, C -> CCCC(=O)OC + CCS | 12 |
| COC(=O)CCCCS + chlorine, ClCl -> COC(=O)CCC(Cl)CS + hydrogen chloride, Cl | -132 |
| COC(=O)CCCCS + water, O -> methanol, CO + O=C(O)CCCCS | 19 |
| COC(=O)CCCCS + methane, C -> CCCCCS + methyl formate, COC=O | 41 |
| Oc1cccc2ccc(C(F)(F)F)cc12 + chlorine, ClCl -> Oc1c(Cl)ccc2ccc(C(F)(F)F)cc12 + hydrogen chloride, Cl | -128 |
| Oc1cccc2ccc(C(F)(F)F)cc12 + nitric acid, O[N+](=O)[O-] -> O=[N+]([O-])c1ccc2ccc(C(F)(F)F)cc2c1O + water, O | -143 |
| Oc1cccc2ccc(C(F)(F)F)cc12 + nitric acid, O[N+](=O)[O-] -> O=[N+]([O-])c1c(C(F)(F)F)ccc2cccc(O)c12 + water, O | -72 |
| Oc1cccc2ccc(C(F)(F)F)cc12 + methane, C -> Cc1ccc2cccc(O)c2c1 + fluoroform, FC(F)F | 23 |
| CC(C)(C)c1cccnc1-c1ccccc1 + methane, C -> ethane, CC + CC(C)c1cccnc1-c1ccccc1 | -5 |
| CC(C)(C)c1cccnc1-c1ccccc1 + chlorine, ClCl -> CC(C)(C)c1ccc(Cl)nc1-c1ccccc1 + hydrogen chloride, Cl | -130 |
| CC(C)(C)c1cccnc1-c1ccccc1 + methane, C -> isobutane, CC(C)C + Cc1cccnc1-c1ccccc1 | -11 |
| CC(C)(C)c1cccnc1-c1ccccc1 + chlorine, ClCl -> CC(C)(C)c1cc(Cl)cnc1-c1ccccc1 + hydrogen chloride, Cl | -122 |
| C=CS(=O)(=O)CCC#CC + hydrogen chloride, Cl -> CC#CCCS(=O)(=O)C(C)Cl | -71 |
| C=CS(=O)(=O)CCC#CC + methane, C -> C=CS(C)(=O)=O + CC#CCC | 12 |
| C=CS(=O)(=O)CCC#CC + 1,3-butadiene, C=CC=C -> CC#CCCS(=O)(=O)C1CC=CCC1 | -186 |
| C=CS(=O)(=O)CCC#CC + hydrogen, [H][H] -> C=CS(=O)(=O)CCC=CC | -163 |
| C=CCC=CC(=O)OCc1cccs1 + bromine, BrBr -> C=CCC(Br)C(Br)C(=O)OCc1cccs1 | -103 |
| C=CCC=CC(=O)OCc1cccs1 + chlorine, ClCl -> C=CCC=CC(=O)OCc1sccc1Cl + hydrogen chloride, Cl | -114 |
| C=CCC=CC(=O)OCc1cccs1 + hydrogen chloride, Cl -> O=C(C=CCCCCl)OCc1cccs1 | -65 |
| C=CCC=CC(=O)OCc1cccs1 + 1,3-butadiene, C=CC=C -> O=C(C=CCC1CC=CCC1)OCc1cccs1 | -169 |
| CC(C)c1ncc(Cc2ccccc2)cn1 + chlorine, ClCl -> CC(C)c1ncc(Cc2ccc(Cl)cc2)cn1 + hydrogen chloride, Cl | -122 |
| CC(C)c1ncc(Cc2ccccc2)cn1 + methane, C -> toluene, Cc1ccccc1 + Cc1cnc(C(C)C)nc1 | 10 |
| CC(C)c1ncc(Cc2ccccc2)cn1 + chlorine, ClCl -> CC(C)c1ncc(C(Cl)c2ccccc2)cn1 + hydrogen chloride, Cl | -114 |
| CC(C)c1ncc(Cc2ccccc2)cn1 + chlorine, ClCl -> CC(C)(Cl)c1ncc(Cc2ccccc2)cn1 + hydrogen chloride, Cl | -127 |
| COC(=O)c1coc(Cc2ccccc2)n1 + nitric acid, O[N+](=O)[O-] -> COC(=O)c1coc(Cc2ccccc2[N+](=O)[O-])n1 + water, O | -118 |
| COC(=O)c1coc(Cc2ccccc2)n1 + chlorine, ClCl -> O=C(OCCl)c1coc(Cc2ccccc2)n1 + hydrogen chloride, Cl | -117 |
| COC(=O)c1coc(Cc2ccccc2)n1 + methane, C -> methyl formate, COC=O + Cc1coc(Cc2ccccc2)n1 | 25 |
| COC(=O)c1coc(Cc2ccccc2)n1 + nitric acid, O[N+](=O)[O-] -> COC(=O)c1coc(Cc2ccc([N+](=O)[O-])cc2)n1 + water, O | -127 |
| COc1cc2cccc(-c3ccccc3)c2[nH]1 + chlorine, ClCl -> COc1cc2cc(Cl)cc(-c3ccccc3)c2[nH]1 + hydrogen chloride, Cl | -124 |
| COc1cc2cccc(-c3ccccc3)c2[nH]1 + nitric acid, O[N+](=O)[O-] -> COc1cc2ccc([N+](=O)[O-])c(-c3ccccc3)c2[nH]1 + water, O | -120 |
| COc1cc2cccc(-c3ccccc3)c2[nH]1 + nitric acid, O[N+](=O)[O-] -> COc1cc2cccc(-c3cccc([N+](=O)[O-])c3)c2[nH]1 + water, O | -128 |
| COc1cc2cccc(-c3ccccc3)c2[nH]1 + chlorine, ClCl -> ClCOc1cc2cccc(-c3ccccc3)c2[nH]1 + hydrogen chloride, Cl | -122 |
| C=CC(C)(C)CC(C)(C)C + water, O -> CC(O)C(C)(C)CC(C)(C)C | -43 |
| C=CC(C)(C)CC(C)(C)C + chlorine, ClCl -> C=CC(C)(CCl)CC(C)(C)C + hydrogen chloride, Cl | -120 |
| C=CC(C)(C)CC(C)(C)C + hydrogen, [H][H] -> CCC(C)(C)CC(C)(C)C | -119 |
| C=CC(C)(C)CC(C)(C)C + methane, C -> ethylene, C=C + CC(C)(C)CC(C)(C)C | 23 |